Conformers, computed (isolated molecules, atoms numbered as in the SMILES, hydrogens last, ±0.1 kcal/mol)

Oc1ccc2ccc(F)cc2n1

{"conformer": "1", "shape": "H13-O1-C2-C3 180°", "relative_energy_kcal_per_mol": 0.00}
{"conformer": "2", "shape": "H13-O1-C2-C3 1°", "relative_energy_kcal_per_mol": 5.42}

NC(=O)C(=O)/C=C/[C@@H](O)S

{"conformer": "1", "shape": "H11-N1-C2-O3 -179°; N1-C2-C4-O5 -1°; C2-C4-C6-C7 -180°; C6-C7-C8-O9 -8°; C7-C8-O9-H16 168°", "relative_energy_kcal_per_mol": 0.00}
{"conformer": "2", "shape": "H11-N1-C2-O3 -179°; N1-C2-C4-O5 -1°; C2-C4-C6-C7 178°; C6-C7-C8-O9 -3°; C7-C8-O9-H16 72°", "relative_energy_kcal_per_mol": 0.66}
{"conformer": "3", "shape": "H11-N1-C2-O3 -177°; N1-C2-C4-O5 -4°; C2-C4-C6-C7 -3°; C6-C7-C8-O9 -8°; C7-C8-O9-H16 168°", "relative_energy_kcal_per_mol": 0.66}
{"conformer": "4", "shape": "H11-N1-C2-O3 180°; N1-C2-C4-O5 0°; C2-C4-C6-C7 177°; C6-C7-C8-O9 129°; C7-C8-O9-H16 168°", "relative_energy_kcal_per_mol": 1.08}
{"conformer": "5", "shape": "H11-N1-C2-O3 179°; N1-C2-C4-O5 1°; C2-C4-C6-C7 179°; C6-C7-C8-O9 123°; C7-C8-O9-H16 73°", "relative_energy_kcal_per_mol": 1.93}

NC(=O)C(=O)/C=C\[C@@H](O)S

{"conformer": "1", "shape": "H11-N1-C2-O3 -1°; N1-C2-C4-O5 1°; C2-C4-C6-C7 176°; C6-C7-C8-O9 -35°; C7-C8-O9-H16 58°; hydrogen bond O9-H···O5 1.80 Å", "relative_energy_kcal_per_mol": 0.00}
{"conformer": "2", "shape": "H11-N1-C2-O3 -1°; N1-C2-C4-O5 -1°; C2-C4-C6-C7 -180°; C6-C7-C8-O9 -37°; C7-C8-O9-H16 57°; hydrogen bond O9-H···O5 1.79 Å", "relative_energy_kcal_per_mol": 0.42}
{"conformer": "3", "shape": "H11-N1-C2-O3 0°; N1-C2-C4-O5 0°; C2-C4-C6-C7 -175°; C6-C7-C8-O9 151°; C7-C8-O9-H16 173°", "relative_energy_kcal_per_mol": 0.45}
{"conformer": "4", "shape": "H11-N1-C2-O3 -1°; N1-C2-C4-O5 -3°; C2-C4-C6-C7 -171°; C6-C7-C8-O9 154°; C7-C8-O9-H16 179°", "relative_energy_kcal_per_mol": 0.92}
{"conformer": "5", "shape": "H11-N1-C2-O3 -5°; N1-C2-C4-O5 -16°; C2-C4-C6-C7 -61°; C6-C7-C8-O9 -17°; C7-C8-O9-H16 157°", "relative_energy_kcal_per_mol": 1.49}

CP(C)[C@@H](O[C@@]1(S)C[C@@H](C(=O)Br)CN1)c1ncno1

{"conformer": "1", "shape": "C1-P2-C4-O5 -166°; P2-C4-O5-C6 -146°; C4-O5-C6-S7 67°; O5-C6-S7-H27 39°; C8-C9-C10-O11 -7°", "relative_energy_kcal_per_mol": 0.00}
{"conformer": "2", "shape": "C1-P2-C4-O5 -77°; P2-C4-O5-C6 -153°; C4-O5-C6-S7 73°; O5-C6-S7-H27 44°; C8-C9-C10-O11 5°", "relative_energy_kcal_per_mol": 1.23}
{"conformer": "3", "shape": "C1-P2-C4-O5 -76°; P2-C4-O5-C6 -153°; C4-O5-C6-S7 75°; O5-C6-S7-H27 43°; C8-C9-C10-O11 112°", "relative_energy_kcal_per_mol": 1.42}
{"conformer": "4", "shape": "C1-P2-C4-O5 -46°; P2-C4-O5-C6 -157°; C4-O5-C6-S7 73°; O5-C6-S7-H27 51°; C8-C9-C10-O11 6°", "relative_energy_kcal_per_mol": 1.44}
{"conformer": "5", "shape": "C1-P2-C4-O5 -52°; P2-C4-O5-C6 -151°; C4-O5-C6-S7 53°; O5-C6-S7-H27 -155°; C8-C9-C10-O11 127°", "relative_energy_kcal_per_mol": 2.33}

CP(C)[C@@H](O[C@@]1(S)C[C@H](C(=O)Br)CN1)c1ncno1

{"conformer": "1", "shape": "C1-P2-C4-O5 -179°; P2-C4-O5-C6 -152°; C4-O5-C6-S7 74°; O5-C6-S7-H27 44°; C8-C9-C10-O11 -1°", "relative_energy_kcal_per_mol": 0.00}
{"conformer": "2", "shape": "C1-P2-C4-O5 -48°; P2-C4-O5-C6 -158°; C4-O5-C6-S7 75°; O5-C6-S7-H27 48°; C8-C9-C10-O11 -108°", "relative_energy_kcal_per_mol": 0.25}
{"conformer": "3", "shape": "C1-P2-C4-O5 -160°; P2-C4-O5-C6 -154°; C4-O5-C6-S7 82°; O5-C6-S7-H27 -70°; C8-C9-C10-O11 -113°", "relative_energy_kcal_per_mol": 1.44}
{"conformer": "4", "shape": "C1-P2-C4-O5 -46°; P2-C4-O5-C6 -155°; C4-O5-C6-S7 61°; O5-C6-S7-H27 -97°; C8-C9-C10-O11 -124°", "relative_energy_kcal_per_mol": 3.17}
{"conformer": "5", "shape": "C1-P2-C4-O5 53°; P2-C4-O5-C6 -147°; C4-O5-C6-S7 -59°; O5-C6-S7-H27 -59°; C8-C9-C10-O11 1°", "relative_energy_kcal_per_mol": 4.04}

CP(C)[C@@H](O[C@]1(S)C[C@@H](C(=O)Br)CN1)c1ncno1

{"conformer": "1", "shape": "C1-P2-C4-O5 -44°; P2-C4-O5-C6 -149°; C4-O5-C6-S7 66°; O5-C6-S7-H27 -179°; C8-C9-C10-O11 112°", "relative_energy_kcal_per_mol": 0.00}
{"conformer": "2", "shape": "C1-P2-C4-O5 -44°; P2-C4-O5-C6 -148°; C4-O5-C6-S7 72°; O5-C6-S7-H27 -176°; C8-C9-C10-O11 8°", "relative_energy_kcal_per_mol": 0.14}
{"conformer": "3", "shape": "C1-P2-C4-O5 -156°; P2-C4-O5-C6 -145°; C4-O5-C6-S7 -61°; O5-C6-S7-H27 72°; C8-C9-C10-O11 -119°", "relative_energy_kcal_per_mol": 0.92}
{"conformer": "4", "shape": "C1-P2-C4-O5 74°; P2-C4-O5-C6 -176°; C4-O5-C6-S7 -85°; O5-C6-S7-H27 -38°; C8-C9-C10-O11 114°", "relative_energy_kcal_per_mol": 1.19}
{"conformer": "5", "shape": "C1-P2-C4-O5 180°; P2-C4-O5-C6 -137°; C4-O5-C6-S7 -58°; O5-C6-S7-H27 92°; C8-C9-C10-O11 122°", "relative_energy_kcal_per_mol": 2.61}